Bond dissociation enthalpies, computed (isolated molecules, 298.15 K, from a machine-learned potential, ±0.5 kcal/mol)

**O=[N+]([O-])CC(=S)OCc1cccs1**

bond: radicals formed, bond dissociation enthalpy (kcal/mol)
- C-C: [CH2][N+](=O)[O-] + S=[C]OCc1cccs1, 84.3
- C-O: O=[N+]([O-])C[C]=S + [O]Cc1cccs1, 96.0
- C-O: [O]C(=S)C[N+](=O)[O-] + [CH2]c1cccs1, 51.2
- C-C: [CH2]OC(=S)C[N+](=O)[O-] + [c]1cccs1, 106.7
- C-H: O=[N+]([O-])[CH]C(=S)OCc1cccs1 + [H], 92.1
- C-H: O=[N+]([O-])CC(=S)O[CH]c1cccs1 + [H], 85.3
- C-H: O=[N+]([O-])CC(=S)OCc1[c]ccs1 + [H], 115.7
- C-H: O=[N+]([O-])CC(=S)OCc1c[c]cs1 + [H], 115.8
- C-H: O=[N+]([O-])CC(=S)OCc1cc[c]s1 + [H], 117.8
- C-N: O=[N+][O-] + [CH2]C(=S)OCc1cccs1, 45.7

**OC1CCCCC1C(F)(F)F**

- C-O: [OH] + FC(F)(F)C1[CH]CCCC1, 95.5
- C-C: OC1[CH]CCCC1 + F[C](F)F, 100.5
- C-F: OC1CCCCC1[C](F)F + [F], 127.2
- O-H: [O]C1CCCCC1C(F)(F)F + [H], 107.0
- C-H: O[C]1CCCCC1C(F)(F)F + [H], 94.8
- C-H: OC1[CH]CCCC1C(F)(F)F + [H], 100.1
- C-H: OC1C[CH]CCC1C(F)(F)F + [H], 99.4
- C-H: OC1CC[CH]CC1C(F)(F)F + [H], 99.3
- C-H: OC1CCC[CH]C1C(F)(F)F + [H], 99.5
- C-H: OC1CCCC[C]1C(F)(F)F + [H], 99.9